## Heats of reaction, computed (isolated molecules, 298.15 K, ±0.6 kcal/mol)

reaction                                           ΔH (kcal/mol)  Gibbs energy of reaction (kcal/mol)
CC(C)C(O)(O)CC=O + ClCl ⇌ CC(CCl)C(O)(O)CC=O + Cl  -27.8          -26.9